Enthalpies of isomers, calculated (isolated molecules, 298.15 K):

C9H7NS2 (±0.02 eV)

isomer: relative enthalpy (eV)
- c1nc2cscc2c2c1SCC2: 0.473
- Sc1csc(-c2ccccc2)n1: 0.244
- Sc1ncccc1-c1cccs1: 0.487
- Sc1ccc(-c2ccncc2)s1: 0.586
- Sc1ccc2ccc(S)nc2c1: 0.000
- Sc1nc(-c2ccccc2)cs1: 0.284
- N#Cc1ccc(CC(=S)S)cc1: 0.811

C8H14N4OS2 (±0.011 eV)

- CS[C@]1(CN)CCc2nnsc2O[C@H]1N: 0.000
- CS[C@]1(CN)CCc2nnsc2O[C@@H]1N: 0.074

C8H13ClO2 (±0.009 eV)

- COC(=O)[C@H]1CC[C@@H](CCl)C1: 0.000
- COC(=O)[C@H]1CC[C@H](CCl)C1: 0.026